## Calculated acidities of O=P(O)(O)Oc1cccc(Cl)c1 (gas phase, 298.15 K, from a machine-learned potential, ±0.02 eV)

ion formed	atom	deprotonation enthalpy (eV)
O=P([O-])(O)Oc1cccc(Cl)c1	O	13.811